Reaction thermochemistry, calculated (gas phase, 298.15 K, ±0.03 eV)

reaction: type, ΔH (eV)
- CC#CCOC[SiH3] + C -> CC#CC + COC[SiH3]: exchange of groups with methane, 0.114
- CC(=O)CCOCC(F)(F)F + ClCl -> O=C(CCl)CCOCC(F)(F)F + Cl: chlorination of a saturated carbon, -1.060
- CC(=O)CCOCC(F)F + C#N -> CC(O)(C#N)CCOCC(F)F: addition of hydrogen cyanide to the carbonyl group, -0.573
- CC(=O)CCOCCC(=O)O + CN -> CNC(=O)CCOCCC(C)=O + O: condensation of the acid with methylamine, -0.375
- CC(=O)CCOCc1ccc(C(F)(F)F)cc1 + C#N -> CC(O)(C#N)CCOCc1ccc(C(F)(F)F)cc1: addition of hydrogen cyanide to the carbonyl group, -0.567
- CC(=O)COCC#N + ClCl -> N#CCOCC(=O)CCl + Cl: chlorination of a saturated carbon, -1.038